Calculated positions (bohr), displacements from the relaxed shape (bohr), forces (hartree/bohr, ±0.00018) and work on the way back, half of force times distance (hartree), distorted molecules. Atoms in the order of the SMILES, hydrogens last

O=C1NC(=O)[C@@H](c2ccccc2)[C@@H]1[C@H]1CO1

atom x y z dx dy dz Fx Fy Fz work
O1 -3.407 2.495 5.612 0.000 0.000 0.000 0.0002 -0.0001 -0.0004 0.0000
C2 -2.708 2.293 3.454 0.000 0.000 0.000 -0.0001 0.0004 0.0002 0.0000
N3 -2.971 4.138 1.627 0.000 0.000 0.000 -0.0001 -0.0004 0.0000 0.0000
C4 -2.040 3.496 -0.734 0.000 0.000 0.000 0.0004 -0.0001 -0.0005 0.0000
O5 -1.968 4.886 -2.530 0.000 0.000 0.000 -0.0001 -0.0001 0.0005 0.0000
C6 -1.219 0.738 -0.598 0.000 0.000 0.000 -0.0004 0.0004 0.0000 0.0000
C7 1.243 0.194 -1.897 0.000 0.000 0.000 0.0002 -0.0001 -0.0003 0.0000
C8 1.458 -1.852 -3.535 0.000 0.000 0.000 -0.0006 -0.0004 0.0000 0.0000
C9 3.760 -2.417 -4.675 0.000 0.000 0.000 -0.0012 0.0012 0.0013 0.0000
C10 5.867 -0.931 -4.188 0.000 0.000 0.000 -0.1112 0.0272 0.0556 0.0000
C11 5.664 1.127 -2.559 0.000 0.000 0.000 -0.0021 -0.0007 0.0002 0.0000
C12 3.368 1.683 -1.422 0.000 0.000 0.000 0.0002 0.0006 0.0004 0.0000
C13 -1.279 0.104 2.248 0.000 0.000 0.000 0.0001 -0.0001 0.0005 0.0000
C14 -2.382 -2.470 2.720 0.000 0.000 0.000 0.0000 0.0005 -0.0002 0.0000
C15 -4.162 -3.077 4.739 0.000 0.000 0.000 -0.0001 -0.0001 -0.0004 0.0000
O16 -5.014 -2.702 2.184 0.000 0.000 0.000 0.0000 -0.0001 0.0002 0.0000
H17 -3.759 5.831 1.994 0.000 0.000 0.000 -0.0001 0.0002 0.0000 0.0000
H18 -2.735 -0.317 -1.526 0.000 0.000 0.000 0.0001 0.0000 0.0000 0.0000
H19 -0.186 -3.003 -3.928 0.000 0.000 0.000 -0.0001 0.0000 0.0000 0.0000
H20 3.900 -4.007 -5.947 0.000 0.000 0.000 0.0001 -0.0003 -0.0002 0.0000
H21 7.439 -1.306 -4.970 -0.215 0.053 0.108 0.1147 -0.0276 -0.0571 0.0161
H22 7.292 2.302 -2.188 0.000 0.000 0.000 0.0002 0.0000 -0.0001 0.0000
H23 3.222 3.303 -0.178 0.000 0.000 0.000 -0.0002 0.0000 0.0001 0.0000
H24 0.638 0.165 3.017 0.000 0.000 0.000 0.0000 0.0000 0.0000 0.0000
H25 -1.245 -3.996 1.955 0.000 0.000 0.000 0.0001 -0.0003 0.0000 0.0000
H26 -4.276 -5.012 5.387 0.000 0.000 0.000 0.0000 -0.0002 0.0001 0.0000
H27 -4.720 -1.618 6.050 0.000 0.000 0.000 0.0000 0.0002 0.0002 0.0000

Sum of the work: 0.0161 hartree. Energy above the relaxed shape: 0.0142 hartree

N=C(Cc1ccccc1)OCc1ccncc1

atom x y z dx dy dz Fx Fy Fz work
N1 -2.523 -1.502 -1.029 0.000 0.000 0.000 -0.0006 -0.0006 -0.0001 0.0000
C2 -0.502 -0.658 -0.069 0.000 0.000 0.000 0.0007 0.0006 0.0003 0.0000
C3 1.330 -1.944 1.701 0.000 0.000 0.000 0.0003 -0.0002 0.0003 0.0000
C4 0.597 -4.607 2.342 0.000 0.000 0.000 0.0000 -0.0001 -0.0004 0.0000
C5 -1.023 -5.100 4.362 0.000 0.000 0.000 -0.0001 0.0007 0.0005 0.0000
C6 -1.767 -7.557 4.915 0.000 0.000 0.000 -0.0003 -0.0006 0.0001 0.0000
C7 -0.901 -9.557 3.445 0.000 0.000 0.000 -0.0004 -0.0002 0.0008 0.0000
C8 0.712 -9.085 1.427 0.000 0.000 0.000 0.0004 -0.0007 -0.0008 0.0000
C9 1.453 -6.625 0.880 0.000 0.000 0.000 0.0002 0.0007 -0.0001 0.0000
O10 0.308 1.710 -0.561 0.000 0.000 0.000 0.0000 -0.0014 0.0006 0.0000
C11 -1.273 3.154 -2.185 0.000 0.000 0.000 0.0018 -0.0006 0.0018 0.0000
C12 -0.148 5.733 -2.521 0.000 0.000 0.000 -0.0262 0.0092 -0.0180 0.0000
C13 2.173 6.433 -1.515 0.000 0.000 0.000 -0.0047 0.0030 -0.0036 0.0000
C14 3.059 8.870 -1.952 0.000 0.000 0.000 0.0005 -0.0010 0.0004 0.0000
N15 1.820 10.608 -3.288 0.000 0.000 0.000 -0.0049 -0.0049 -0.0006 0.0000
C16 -0.413 9.915 -4.244 0.000 0.000 0.000 -0.0243 -0.0208 -0.0057 0.0000
C17 -1.609 7.502 -3.986 -0.147 -0.033 -0.066 0.1224 0.0298 0.0556 0.0113
H18 -2.818 -3.305 -0.440 0.000 0.000 0.000 0.0000 0.0002 -0.0002 0.0000
H19 1.455 -0.788 3.404 0.000 0.000 0.000 0.0000 -0.0001 -0.0001 0.0000
H20 3.192 -1.888 0.818 0.000 0.000 0.000 -0.0002 0.0000 -0.0001 0.0000
H21 -1.700 -3.545 5.509 0.000 0.000 0.000 0.0001 -0.0004 -0.0003 0.0000
H22 -3.019 -7.909 6.491 0.000 0.000 0.000 0.0002 0.0000 -0.0002 0.0000
H23 -1.475 -11.470 3.875 0.000 0.000 0.000 0.0001 0.0004 -0.0001 0.0000
H24 1.397 -10.631 0.280 0.000 0.000 0.000 -0.0002 0.0004 0.0003 0.0000
H25 2.708 -6.263 -0.695 0.000 0.000 0.000 -0.0001 -0.0001 0.0002 0.0000
H26 -3.163 3.279 -1.374 0.000 0.000 0.000 0.0001 -0.0001 0.0000 0.0000
H27 -1.456 2.195 -4.000 0.000 0.000 0.000 0.0001 -0.0004 -0.0002 0.0000
H28 3.269 5.114 -0.412 0.000 0.000 0.000 -0.0009 -0.0002 -0.0004 0.0000
H29 4.865 9.449 -1.185 0.000 0.000 0.000 0.0002 0.0002 0.0001 0.0000
H30 -1.409 11.337 -5.323 0.000 0.000 0.000 0.0014 0.0030 -0.0003 0.0000
H31 -3.282 7.100 -4.744 0.000 0.000 0.000 -0.0656 -0.0156 -0.0298 0.0000

Sum of the work: 0.0113 hartree. Energy above the relaxed shape: 0.0109 hartree